Calculated enthalpies of homolysis of CS(=O)(=O)c1nncs1 (isolated molecules, 298.15 K, ±0.5 kcal/mol)

bond: radicals formed, enthalpy of homolysis (kcal/mol)
C-S: methyl radical ([CH3]) + O=[S](=O)c1nncs1, 75.0
C-S: C[S](=O)=O + [c]1nncs1, 78.1
C-H: [CH2]S(=O)(=O)c1nncs1 + hydrogen atom ([H]), 105.1
C-H: CS(=O)(=O)c1nn[c]s1 + hydrogen atom ([H]), 114.7